Vibrations of COc1cccnc1O, C6H7NO2 (calculated, isolated molecules, harmonic)

Vibrational wavenumbers, cm⁻¹: 96, 165, 231, 257, 324, 352, 454, 524, 542, 547, 590, 595, 773, 774, 795, 884, 917, 971, 1062, 1095, 1126, 1183, 1193, 1217, 1260, 1315, 1335, 1395, 1477, 1496, 1507, 1516, 1528, 1639, 1659, 3022, 3090, 3165, 3195, 3214, 3227, 3789
Zero-point energy: 3.440 eV
Entropy at 298.15 K (vibrations below 60 cm^-1 counted as 60): 360.3 J/(mol K)
Rotational constants (GHz): 2.690, 1.597, 1.009